Distorted molecules: calculated positions (bohr) and forces (hartree/bohr, ±0.00018); atoms in the order of the SMILES, hydrogens last

# COc1ccc(OC)o1

Energy above the relaxed shape: 0.0093 hartree

17
positions, forces
C 1.973 0.121 6.134 -0.0121 -0.0437 -0.0258
O -0.067 -0.876 4.604 0.0009 -0.0002 0.0154
C 0.078 -0.311 2.160 0.0006 -0.0020 0.0172
C 1.786 0.906 0.741 -0.0124 -0.0048 -0.0210
C 0.738 0.763 -1.815 0.0138 0.0052 -0.0052
C -1.460 -0.514 -1.611 -0.0029 0.0036 -0.0053
O -3.274 -1.170 -3.278 -0.0037 -0.0156 0.0535
C -2.741 -0.561 -5.706 0.0025 0.0295 -0.0382
O -1.932 -1.173 0.839 -0.0029 -0.0011 -0.0110
H 2.097 2.046 5.807 0.0008 0.0411 0.0037
H 3.706 -0.748 5.522 0.0101 -0.0042 -0.0030
H 1.601 -0.487 8.018 -0.0056 0.0044 0.0117
H 3.517 1.715 1.329 0.0099 0.0049 0.0028
H 1.641 1.457 -3.527 -0.0066 -0.0024 0.0068
H -2.552 1.506 -5.916 -0.0028 -0.0037 -0.0009
H -0.977 -1.334 -6.357 0.0090 -0.0099 -0.0029
H -4.286 -1.201 -6.900 0.0015 -0.0012 0.0022

# C/C(=C\c1ccc(F)cc1)c1ccccc1

Energy above the relaxed shape: 0.0716 hartree

29
positions, forces
C 2.900 -1.530 -1.586 0.0194 -0.0673 -0.0016
C 0.748 0.080 -1.130 -0.0548 0.0311 0.0158
C -0.673 0.156 1.049 0.0417 -0.0493 -0.0157
C -0.473 -1.645 3.200 0.0071 0.0464 0.0426
C -0.709 -0.586 5.767 0.0000 -0.0094 -0.0371
C -0.445 -2.117 7.878 0.0004 -0.0010 -0.0599
C 0.055 -4.605 7.496 0.0046 -0.0092 0.0147
F 0.312 -6.128 9.552 -0.0018 0.0039 -0.0116
C 0.357 -5.587 5.128 0.0069 -0.0608 0.0409
C 0.161 -4.184 3.039 -0.0128 0.0276 -0.0482
C -0.039 1.887 -3.211 -0.0032 -0.0004 0.0336
C -2.666 2.360 -3.699 0.0873 0.0090 -0.0228
C -3.251 4.029 -5.650 -0.0832 -0.0173 0.0272
C -1.579 5.445 -6.911 0.0466 -0.0388 0.0318
C 0.930 4.842 -6.170 0.0528 0.1228 -0.1011
C 1.886 3.364 -4.382 -0.0259 -0.0556 0.0215
H 3.635 -2.484 0.217 -0.0063 0.0199 -0.0264
H 2.345 -3.247 -2.870 0.0099 0.0312 0.0183
H 4.385 -0.511 -2.584 0.0025 -0.0045 0.0034
H -2.024 1.548 1.235 -0.0275 0.0284 0.0027
H -1.047 1.439 6.050 -0.0003 -0.0096 -0.0053
H -0.632 -1.423 9.625 -0.0061 0.0260 0.0642
H 0.660 -7.627 5.175 0.0026 0.0054 -0.0108
H 0.311 -4.970 1.153 0.0015 -0.0049 0.0045
H -3.942 1.276 -2.714 -0.0324 -0.0197 0.0161
H -5.319 4.162 -5.949 0.0136 0.0052 -0.0055
H -2.078 6.680 -8.357 -0.0011 0.0190 -0.0202
H 2.390 6.230 -7.362 -0.0306 -0.0407 0.0329
H 3.879 2.917 -4.038 -0.0109 0.0123 -0.0039

# COc1ccc(-c2cccc(CN)c2)cc1

Energy above the relaxed shape: 0.2433 hartree

31
positions, forces
C 2.411 -2.813 -9.925 0.0831 -0.1691 -0.0460
O 2.555 -0.694 -8.734 -0.0525 0.0395 0.0726
C 1.369 -0.980 -6.240 0.0497 0.1534 -0.0321
C 0.751 -2.878 -4.825 -0.0041 -0.0540 0.0052
C -0.078 -2.793 -2.376 0.0058 0.1222 -0.0133
C -0.435 -0.352 -1.273 0.0235 0.0214 0.0474
C -1.332 0.001 1.535 0.0303 -0.0282 -0.1283
C -3.217 -1.397 2.123 -0.1323 -0.0866 0.0629
C -4.256 -1.223 4.669 0.0471 0.0174 -0.0447
C -3.065 0.436 6.187 -0.0279 0.0362 0.0603
C -1.228 2.192 5.358 -0.0327 -0.0122 0.1718
C 0.293 3.815 7.193 -0.0986 0.0257 0.0153
N 2.258 2.845 8.683 0.0177 -0.0693 0.0126
C -0.524 1.662 3.211 0.1767 0.0870 -0.1782
C 0.410 1.927 -2.512 -0.0001 -0.1019 -0.0566
C 1.264 1.415 -5.018 0.0002 0.0983 -0.0166
H 0.726 -4.196 -10.091 0.0126 0.0392 0.0089
H 3.511 -2.979 -11.814 -0.0253 0.0209 0.0279
H 4.107 -4.432 -8.694 -0.0457 0.0325 -0.0298
H 0.960 -4.571 -5.707 0.0009 -0.0574 -0.0164
H -0.834 -4.382 -1.791 -0.0303 -0.0734 0.0469
H -4.335 -2.724 0.940 0.0202 0.0119 -0.0016
H -5.803 -2.180 5.366 -0.0292 -0.0254 0.0062
H -3.834 0.773 8.105 0.0055 -0.0074 -0.0085
H -1.303 4.604 8.437 0.0256 -0.0072 -0.0068
H 0.875 5.420 6.174 0.0166 0.0196 -0.0141
H 3.437 2.081 7.316 0.0025 0.0019 0.0197
H 1.642 1.183 9.770 0.0129 0.0441 -0.0290
H 1.266 2.965 2.315 -0.0438 -0.0323 0.0258
H 0.103 3.767 -1.897 -0.0009 0.0251 0.0146
H 1.707 3.505 -6.145 -0.0074 -0.0718 0.0239

# C[S@](=O)[C@@H]1O[C@@H]1C1CCC1

Energy above the relaxed shape: 0.0878 hartree

22
positions, forces
C -1.207 -6.729 1.130 -0.0054 -0.0018 0.0021
S -2.053 -3.795 -0.343 -0.0022 -0.0201 0.0058
O -3.059 -4.402 -2.887 0.0010 0.0023 0.0000
C 1.170 -2.837 -0.855 -0.0374 -0.0792 -0.0130
O 2.558 -2.189 1.340 -0.0123 -0.0316 0.0505
C 1.461 -0.405 -0.129 0.1871 0.0943 -0.1109
C 0.206 1.821 0.398 -0.0652 0.0340 0.0368
C 1.351 4.237 1.574 0.0053 -0.0036 -0.0007
C -0.692 5.771 0.162 -0.0013 -0.0027 0.0017
C -0.996 3.511 -1.660 0.0013 -0.0039 -0.0021
H -0.106 -6.329 2.822 -0.0004 0.0003 -0.0005
H -0.133 -7.850 -0.218 0.0002 0.0001 -0.0006
H -2.956 -7.688 1.618 0.0005 -0.0015 0.0004
H 2.102 -4.031 -2.244 0.0000 0.0117 -0.0059
H 3.588 0.410 -1.521 -0.0541 -0.0125 0.0263
H -1.246 1.037 1.629 -0.0189 0.0184 0.0107
H 1.438 4.362 3.622 -0.0006 -0.0006 -0.0003
H 3.222 4.605 0.791 0.0001 -0.0014 -0.0007
H -0.157 7.586 -0.634 0.0008 -0.0008 -0.0004
H -2.372 6.013 1.327 0.0005 -0.0001 -0.0006
H 0.265 3.694 -3.281 0.0009 -0.0012 0.0009
H -2.875 3.012 -2.323 0.0000 -0.0001 0.0005